## Calculated effects of one substituent (gas phase, 298.15 K, ±0.5 kcal/mol)

### Bond dissociation enthalpy

| substituent | molecule | product | bond dissociation enthalpy (kcal/mol) |
| --- | --- | --- | --- |
| 4-nitrophenyl | CN(Cc1ccc([N+](=O)[O-])cc1)N=O | C[N]N=O + [CH2]c1ccc([N+](=O)[O-])cc1 | 55.7 |
| isopropenyl | C=C(C)CN(C)N=O | [CH2]C(=C)C + C[N]N=O | 56.9 |
| 4-fluorophenyl | CN(Cc1ccc(F)cc1)N=O | C[N]N=O + [CH2]c1ccc(F)cc1 | 57.3 |
| phenyl | CN(Cc1ccccc1)N=O | C[N]N=O + [CH2]c1ccccc1 | 57.4 |
| formyl | CN(CC=O)N=O | C[N]N=O + [CH2]C=O | 60.0 |
| acetyl | CC(=O)CN(C)N=O | [CH2]C(C)=O + C[N]N=O | 62.7 |
| mercapto | CN(CS)N=O | C[N]N=O + [CH2]S | 63.2 |
| carboxy | CN(CC(=O)O)N=O | C[N]N=O + [CH2]C(=O)O | 63.2 |
| amino | CN(CN)N=O | C[N]N=O + [CH2]N | 65.1 |
| methylsulfinyl | CN(CS(C)=O)N=O | C[N]N=O + [CH2]S(C)=O | 69.1 |
| phenoxy | CN(COc1ccccc1)N=O | C[N]N=O + [CH2]Oc1ccccc1 | 69.5 |
| propargyl | C#CCCN(C)N=O | C#CC[CH2] + C[N]N=O | 69.6 |
| difluoromethyl | CN(CC(F)F)N=O | C[N]N=O + [CH2]C(F)F | 69.9 |
| ethyl | CCCN(C)N=O | [CH2]CC + C[N]N=O | 69.9 |
| aminomethyl | CN(CCN)N=O | C[N]N=O + [CH2]CN | 70.1 |
| tert-butyl | CN(CC(C)(C)C)N=O | C[N]N=O + [CH2]C(C)(C)C | 70.2 |
| isopropyl | CC(C)CN(C)N=O | [CH2]C(C)C + C[N]N=O | 70.4 |
| benzyl | CN(CCc1ccccc1)N=O | C[N]N=O + [CH2]Cc1ccccc1 | 70.5 |
| methoxymethyl | COCCN(C)N=O | [CH2]COC + C[N]N=O | 70.7 |
| fluoro | CN(CF)N=O | C[N]N=O + [CH2]F | 73.5 |

| substituent | molecule | product | bond dissociation enthalpy (kcal/mol) |
| --- | --- | --- | --- |
| methylsulfonyl | CS(=O)(=O)CC(N)(C#N)c1ccc(N)cc1 | CS(=O)(=O)C[C](C#N)c1ccc(N)cc1 + [NH2] | 65.2 |
| H | CC(N)(C#N)c1ccc(N)cc1 | C[C](C#N)c1ccc(N)cc1 + [NH2] | 66.5 |
| methyl | CCC(N)(C#N)c1ccc(N)cc1 | CC[C](C#N)c1ccc(N)cc1 + [NH2] | 67.6 |
| methoxycarbonyl | COC(=O)CC(N)(C#N)c1ccc(N)cc1 | COC(=O)C[C](C#N)c1ccc(N)cc1 + [NH2] | 68.0 |
| cyclopropyl | N#CC(N)(CC1CC1)c1ccc(N)cc1 | N#C[C](CC1CC1)c1ccc(N)cc1 + [NH2] | 68.0 |
| methoxy | COCC(N)(C#N)c1ccc(N)cc1 | COC[C](C#N)c1ccc(N)cc1 + [NH2] | 68.2 |

### Deprotonation enthalpy

| substituent | molecule | product | deprotonation enthalpy (kcal/mol) |
| --- | --- | --- | --- |
| trifluoromethyl | NC(C(=O)NCC=O)C(F)(F)F | NC(C(=O)N[CH-]C=O)C(F)(F)F | 341.0 |
| chloro | NC(Cl)C(=O)NCC=O | NC(Cl)C(=O)N[CH-]C=O | 344.5 |
| methylsulfonyl | CS(=O)(=O)C(N)C(=O)NCC=O | CS(=O)(=O)C(N)C(=O)N[CH-]C=O | 344.8 |
| acetamido | CC(=O)NC(N)C(=O)NCC=O | CC(=O)NC(N)C(=O)N[CH-]C=O | 344.8 |
| methoxycarbonyl | COC(=O)C(N)C(=O)NCC=O | COC(=O)C(N)C(=O)N[CH-]C=O | 344.8 |
| hydroxymethyl | NC(CO)C(=O)NCC=O | NC(CO)C(=O)N[CH-]C=O | 346.9 |
| methylthio | CSC(N)C(=O)NCC=O | CSC(N)C(=O)N[CH-]C=O | 347.3 |
| formyl | NC(C=O)C(=O)NCC=O | NC(C=O)C(=O)N[CH-]C=O | 347.9 |
| acetoxy | CC(=O)OC(N)C(=O)NCC=O | CC(=O)OC(N)C(=O)N[CH-]C=O | 348.0 |
| dimethylphosphino | CP(C)C(N)C(=O)NCC=O | CP(C)C(N)C(=O)N[CH-]C=O | 348.1 |
| methoxy | COC(N)C(=O)NCC=O | COC(N)C(=O)N[CH-]C=O | 348.2 |
| phenyl | NC(C(=O)NCC=O)c1ccccc1 | NC(C(=O)N[CH-]C=O)c1ccccc1 | 348.4 |
| trimethylsilyl | C[Si](C)(C)C(N)C(=O)NCC=O | C[Si](C)(C)C(N)C(=O)N[CH-]C=O | 349.0 |
| vinyl | C=CC(N)C(=O)NCC=O | C=CC(N)C(=O)N[CH-]C=O | 349.1 |
| 4-aminophenyl | Nc1ccc(C(N)C(=O)NCC=O)cc1 | Nc1ccc(C(N)C(=O)N[CH-]C=O)cc1 | 349.4 |
| ethyl | CCC(N)C(=O)NCC=O | CCC(N)C(=O)N[CH-]C=O | 349.4 |
| cyclopropyl | NC(C(=O)NCC=O)C1CC1 | NC(C(=O)N[CH-]C=O)C1CC1 | 349.6 |
| ethynyl | C#CC(N)C(=O)NCC=O | C#CC(N)C(=O)N[CH-]C=O | 350.1 |
| isopropyl | CC(C)C(N)C(=O)NCC=O | CC(C)C(N)C(=O)N[CH-]C=O | 350.9 |
| aminomethyl | NCC(N)C(=O)NCC=O | NCC(N)C(=O)N[CH-]C=O | 352.8 |